Calculated electron affinities of radicals (gas phase, 298.15 K, machine-learned potential, ±2 kJ/mol)

| radical | anion | electron affinity (kJ/mol) |
| --- | --- | --- |
| [C]#CCCC(C)C(C)=O | [C-]#CCCC(C)C(C)=O | 303 |
| C#CCC[C](C)C(C)=O | C#CCC[C-](C)C(C)=O | 153 |
| C#CCCC(C)C([CH2])=O | C#CCCC(C)C([CH2-])=O | 200 |